Calculated reaction enthalpies from bond strengths (gas phase, 298.15 K, bond dissociation enthalpies in kJ/mol, machine-learned potential, ±1.8 kJ/mol):

ClCC=CBr + methane (C) → CC(Br)=CCCl + hydrogen ([H][H]): ΔH 32.5 kJ/mol
  broken: C-H in ClCC=CBr 455.8, C-H in methane (C) 438.0
  formed: C-C in CC(Br)=CCCl 425.9, H-H in hydrogen ([H][H]) 435.4

CC(=O)OC#[N+][O-] + hydrogen ([H][H]) → acetic acid (CC(=O)O) + C#[N+][O-]: ΔH -153.2 kJ/mol
  broken: O-C in CC(=O)OC#[N+][O-] 306.8, H-H in hydrogen ([H][H]) 435.4
  formed: O-H in acetic acid (CC(=O)O) 457.3, C-H in C#[N+][O-] 438.1

CC(=O)OC(C)OO + ammonia (N) → acetamide (CC(N)=O) + CC(O)OO: ΔH 5.1 kJ/mol
  broken: C-O in CC(=O)OC(C)OO 411.9, N-H in ammonia (N) 448.6
  formed: C-N in acetamide (CC(N)=O) 410.2, O-H in CC(O)OO 445.2